Computed vibrations (gas phase, harmonic)

C1CC[C@]23OCCC[C@@H]2CNC[C@H]3C1, C12H21NO

Harmonic vibrations (cm^-1): 116, 137, 164, 202, 232, 249, 301, 311, 338, 360, 372, 419, 460, 471, 488, 500, 563, 568, 594, 616, 697, 758, 816, 852, 856, 861, 884, 894, 923, 925, 946, 962, 994, 1002, 1026, 1049, 1078, 1093, 1101, 1109, 1119, 1134, 1152, 1169, 1186, 1187, 1193, 1214, 1239, 1244, 1261, 1274, 1288, 1300, 1312, 1331, 1344, 1355, 1369, 1371, 1377, 1379, 1380, 1393, 1402, 1416, 1424, 1442, 1481, 1487, 1488, 1492, 1494, 1505, 1511, 1518, 1532, 1533, 2986, 3002, 3005, 3010, 3016, 3022, 3032, 3039, 3040, 3042, 3044, 3066, 3072, 3074, 3078, 3085, 3088, 3097, 3098, 3103, 3548
Zero-point energy: 203.2 kcal/mol
Entropy at 298.15 K (vibrations below 60 cm^-1 counted as 60): 429.0 J/(mol K)
Rotational constants (GHz): 0.895, 0.781, 0.527

C1CC[C@]23S[C@H]2OC[C@@H]3C1, C8H12OS

Harmonic vibrations (cm^-1): 122, 147, 251, 285, 318, 337, 376, 405, 431, 493, 594, 613, 714, 759, 809, 832, 877, 885, 919, 945, 963, 999, 1006, 1044, 1058, 1087, 1093, 1134, 1169, 1177, 1218, 1237, 1266, 1282, 1291, 1308, 1345, 1364, 1372, 1378, 1388, 1393, 1422, 1488, 1491, 1497, 1506, 1510, 3018, 3023, 3028, 3035, 3065, 3074, 3082, 3083, 3086, 3093, 3133, 3209
Zero-point energy: 119.4 kcal/mol
Entropy at 298.15 K (vibrations below 60 cm^-1 counted as 60): 373.2 J/(mol K)
Rotational constants (GHz): 1.909, 1.112, 0.847

C1CC[C@]23SCC[C@H]2CC[C@H]3SC1, C11H18S2

Harmonic vibrations (cm^-1): 65, 104, 109, 179, 215, 227, 234, 258, 271, 329, 351, 372, 417, 493, 521, 535, 553, 590, 672, 694, 714, 743, 788, 800, 839, 870, 895, 925, 943, 950, 967, 994, 997, 1004, 1052, 1060, 1074, 1089, 1096, 1127, 1133, 1160, 1191, 1206, 1213, 1219, 1237, 1266, 1283, 1289, 1296, 1301, 1325, 1330, 1336, 1342, 1352, 1365, 1371, 1390, 1401, 1468, 1480, 1487, 1491, 1492, 1498, 1503, 1514, 2990, 3002, 3018, 3037, 3041, 3045, 3048, 3054, 3058, 3064, 3065, 3069, 3088, 3088, 3096, 3103, 3121, 3122
Zero-point energy: 171.8 kcal/mol
Entropy at 298.15 K (vibrations below 60 cm^-1 counted as 60): 447.7 J/(mol K)
Rotational constants (GHz): 1.077, 0.551, 0.471

C1CC[C@]23SCC[C@@H]2CC[C@H]3SC1, C11H18S2

Harmonic vibrations (cm^-1): 84, 114, 136, 160, 187, 234, 272, 281, 320, 346, 360, 385, 447, 465, 499, 506, 567, 583, 596, 665, 701, 789, 801, 815, 852, 879, 903, 922, 943, 958, 959, 968, 976, 1004, 1028, 1060, 1071, 1102, 1104, 1120, 1144, 1171, 1187, 1197, 1219, 1229, 1239, 1270, 1275, 1290, 1301, 1313, 1320, 1326, 1332, 1354, 1371, 1376, 1382, 1402, 1452, 1478, 1488, 1492, 1496, 1500, 1501, 1510, 1518, 2992, 3011, 3027, 3036, 3046, 3048, 3051, 3060, 3067, 3071, 3076, 3078, 3086, 3103, 3105, 3106, 3116, 3130
Zero-point energy: 172.3 kcal/mol
Entropy at 298.15 K (vibrations below 60 cm^-1 counted as 60): 441.8 J/(mol K)
Rotational constants (GHz): 0.913, 0.610, 0.507

C1CC[C@]23SCC[C@@H]2CCC[C@H]3C1, C12H20S

Harmonic vibrations (cm^-1): 92, 120, 151, 187, 220, 245, 250, 301, 329, 366, 412, 444, 460, 476, 508, 536, 564, 586, 627, 707, 773, 811, 816, 837, 851, 864, 893, 924, 936, 965, 975, 992, 996, 1037, 1052, 1074, 1093, 1102, 1113, 1137, 1151, 1162, 1175, 1185, 1192, 1208, 1248, 1262, 1269, 1275, 1283, 1299, 1312, 1324, 1349, 1355, 1359, 1365, 1367, 1376, 1389, 1394, 1429, 1447, 1485, 1490, 1491, 1494, 1497, 1507, 1509, 1516, 1516, 2957, 3007, 3010, 3017, 3028, 3034, 3041, 3042, 3046, 3057, 3070, 3071, 3075, 3076, 3078, 3083, 3091, 3096, 3101, 3128
Zero-point energy: 189.6 kcal/mol
Entropy at 298.15 K (vibrations below 60 cm^-1 counted as 60): 431.0 J/(mol K)
Rotational constants (GHz): 0.893, 0.794, 0.559

C1CC[C@]23SCCC[C@H]2CC[C@@H]3C1, C12H20S

Harmonic vibrations (cm^-1): 99, 111, 165, 176, 207, 239, 282, 320, 338, 343, 382, 418, 428, 438, 504, 564, 587, 627, 700, 721, 774, 802, 812, 835, 865, 887, 895, 916, 926, 946, 962, 997, 1006, 1033, 1034, 1065, 1073, 1086, 1095, 1122, 1124, 1154, 1176, 1194, 1203, 1227, 1244, 1254, 1278, 1286, 1292, 1302, 1311, 1330, 1336, 1344, 1367, 1371, 1373, 1374, 1384, 1388, 1392, 1406, 1473, 1481, 1486, 1491, 1493, 1495, 1499, 1508, 1512, 3012, 3016, 3020, 3026, 3028, 3031, 3031, 3035, 3041, 3055, 3062, 3065, 3069, 3073, 3076, 3081, 3083, 3099, 3104, 3118
Zero-point energy: 189.4 kcal/mol
Entropy at 298.15 K (vibrations below 60 cm^-1 counted as 60): 431.0 J/(mol K)
Rotational constants (GHz): 1.136, 0.630, 0.573